Distorted molecules: calculated positions (Å) and forces (eV/Å, ±0.009); atoms in the order of the SMILES, hydrogens last

O=[N+]([O-])OCCCCBr

Energy above the relaxed shape: 4.208 eV

17
positions, forces
O -3.013 -1.207 -0.539 0.586 0.721 0.878
N -2.721 -0.034 -0.380 -0.718 1.335 -2.242
O -3.247 0.944 -0.886 -0.474 -0.899 0.537
O -1.583 0.363 0.284 0.262 -2.123 -0.136
C -0.690 -0.788 0.585 -1.560 6.709 5.814
C 0.517 0.046 1.090 0.410 -8.735 1.372
C 1.372 0.931 0.422 -7.989 1.887 -10.806
C 1.609 0.344 -1.145 3.048 1.063 4.866
Br 2.631 -1.308 -0.993 0.669 -0.088 -0.116
H -0.371 -1.261 -0.160 1.512 -4.101 -6.643
H -1.201 -1.380 1.346 0.601 0.034 -0.082
H 0.205 0.399 1.933 -1.807 2.606 5.154
H 1.087 -1.008 1.586 -0.512 2.941 -1.428
H 0.702 1.984 0.010 2.234 -2.615 1.928
H 2.234 1.033 0.767 7.103 1.614 3.303
H 0.829 -0.061 -1.586 -4.240 -1.034 -1.786
H 2.084 1.043 -1.769 0.874 0.687 -0.611

C#C[C@@H](O)C(=O)CO

Energy above the relaxed shape: 3.280 eV

14
positions, forces
C -1.372 2.225 -0.004 -0.933 1.900 -0.036
C -1.351 1.067 0.314 -0.005 5.707 -1.466
C -1.018 -0.171 0.565 1.211 -8.915 4.160
O -2.171 -1.037 0.361 3.749 -2.727 -3.714
C 0.272 -0.844 -0.090 -1.045 8.191 1.457
O 0.106 -1.615 -0.917 -0.650 -5.650 -3.746
C 1.535 0.004 -0.023 -2.183 -0.177 -3.678
O 2.532 -0.570 -0.717 1.122 -4.452 -4.074
H -1.649 3.269 -0.113 0.379 -0.765 -0.080
H -0.698 -0.387 1.645 -0.676 0.917 -0.640
H -1.595 -1.745 -0.428 -2.864 2.471 2.945
H 1.406 1.061 -0.354 -0.712 -0.754 0.225
H 1.756 -0.018 0.920 1.663 0.484 5.753
H 2.191 -1.419 -1.371 0.943 3.768 2.893